# Bond lengths and angles (calculated, gas phase, atoms numbered as in the SMILES, hydrogens last)

## CN(C)C/C=C\c1ccccc1

bond: length (Å)
C1-N2: 1.451
N2-C3: 1.452
N2-C4: 1.462
C4-C5: 1.500
C5=C6: 1.341
C6-C7: 1.470
C7:C8: 1.399
C8:C9: 1.388
C9:C10: 1.391
C10:C11: 1.390
C11:C12: 1.391
C12:C7: 1.400

angle: value (degrees)
C1-N2-C3: 110.2
C1-N2-C4: 109.5
C3-N2-C4: 111.1
N2-C4-C5: 113.6
C4-C5-C6: 126.0
C5-C6-C7: 127.6
C6-C7-C8: 118.7
C6-C7-C12: 122.7
C8-C7-C12: 118.6
C7-C8-C9: 121.0
C8-C9-C10: 120.0
C9-C10-C11: 119.6
C10-C11-C12: 120.5
C11-C12-C7: 120.3

## O=C(OCOc1ccccc1)OCC1CCC1

bond: length (Å)
O1=C2: 1.201
C2-O3: 1.346
O3-C4: 1.422
C4-O5: 1.388
O5-C6: 1.374
C6:C7: 1.393
C7:C8: 1.386
C8:C9: 1.393
C9:C10: 1.387
C10:C11: 1.394
C2-O12: 1.326
O12-C13: 1.443
C13-C14: 1.503
C14-C15: 1.545
C15-C16: 1.545
C16-C17: 1.545
C11:C6: 1.390
C17-C14: 1.546

angle: value (degrees)
O1-C2-O3: 125.7
O1-C2-O12: 126.9
O3-C2-O12: 107.5
C2-O3-C4: 114.5
O3-C4-O5: 111.9
C4-O5-C6: 117.8
O5-C6-C7: 115.1
O5-C6-C11: 124.3
C7-C6-C11: 120.6
C6-C7-C8: 119.7
C7-C8-C9: 120.4
C8-C9-C10: 119.3
C9-C10-C11: 121.0
C10-C11-C6: 119.0